Conformers, computed (isolated molecules, atoms numbered as in the SMILES, hydrogens last, from a machine-learned potential, ±0.1 kcal/mol)

O/C=C/Cc1ccc(C(F)(F)F)cc1

{"conformer": "1", "shape": "H15-O1-C2-C3 -1°; C2-C3-C4-C5 117°; C3-C4-C5-C6 129°; C7-C8-C9-F10 -106°", "delta_e_kcal_per_mol": 0.00}
{"conformer": "2", "shape": "H15-O1-C2-C3 0°; C2-C3-C4-C5 0°; C3-C4-C5-C6 89°; C7-C8-C9-F10 -34°", "delta_e_kcal_per_mol": 0.46}
{"conformer": "3", "shape": "H15-O1-C2-C3 0°; C2-C3-C4-C5 0°; C3-C4-C5-C6 -89°; C7-C8-C9-F10 -150°", "delta_e_kcal_per_mol": 0.48}
{"conformer": "4", "shape": "H15-O1-C2-C3 -180°; C2-C3-C4-C5 0°; C3-C4-C5-C6 89°; C7-C8-C9-F10 -33°", "delta_e_kcal_per_mol": 1.17}

COCOCP(C)C

{"conformer": "1", "shape": "C1-O2-C3-O4 65°; O2-C3-O4-C5 66°; C3-O4-C5-P6 -177°; O4-C5-P6-C7 -49°", "delta_e_kcal_per_mol": 0.00}
{"conformer": "2", "shape": "C1-O2-C3-O4 -65°; O2-C3-O4-C5 -69°; C3-O4-C5-P6 -83°; O4-C5-P6-C7 -176°", "delta_e_kcal_per_mol": 1.26}
{"conformer": "3", "shape": "C1-O2-C3-O4 65°; O2-C3-O4-C5 66°; C3-O4-C5-P6 -177°; O4-C5-P6-C7 -172°", "delta_e_kcal_per_mol": 1.34}
{"conformer": "4", "shape": "C1-O2-C3-O4 -65°; O2-C3-O4-C5 -65°; C3-O4-C5-P6 -179°; O4-C5-P6-C7 -172°", "delta_e_kcal_per_mol": 1.44}
{"conformer": "5", "shape": "C1-O2-C3-O4 67°; O2-C3-O4-C5 179°; C3-O4-C5-P6 179°; O4-C5-P6-C7 -52°", "delta_e_kcal_per_mol": 2.67}

O=[N+]([O-])COc1cccnc1

{"conformer": "1", "shape": "O1-N2-C4-O5 175°; N2-C4-O5-C6 -79°; C4-O5-C6-C7 12°", "delta_e_kcal_per_mol": 0.00}
{"conformer": "2", "shape": "O1-N2-C4-O5 6°; N2-C4-O5-C6 77°; C4-O5-C6-C7 174°", "delta_e_kcal_per_mol": 0.17}
{"conformer": "3", "shape": "O1-N2-C4-O5 179°; N2-C4-O5-C6 82°; C4-O5-C6-C7 -115°", "delta_e_kcal_per_mol": 0.62}
{"conformer": "4", "shape": "O1-N2-C4-O5 89°; N2-C4-O5-C6 180°; C4-O5-C6-C7 -179°", "delta_e_kcal_per_mol": 4.51}

Fc1ccc(CO[SiH2]Br)cc1

{"conformer": "1", "shape": "C4-C5-C6-O7 -101°; C5-C6-O7-Si8 57°; C6-O7-Si8-Br9 54°", "delta_e_kcal_per_mol": 0.00}
{"conformer": "2", "shape": "C4-C5-C6-O7 -58°; C5-C6-O7-Si8 -74°; C6-O7-Si8-Br9 79°", "delta_e_kcal_per_mol": 1.12}
{"conformer": "3", "shape": "C4-C5-C6-O7 -119°; C5-C6-O7-Si8 104°; C6-O7-Si8-Br9 -62°", "delta_e_kcal_per_mol": 1.24}
{"conformer": "4", "shape": "C4-C5-C6-O7 -97°; C5-C6-O7-Si8 123°; C6-O7-Si8-Br9 -58°", "delta_e_kcal_per_mol": 1.26}
{"conformer": "5", "shape": "C4-C5-C6-O7 -97°; C5-C6-O7-Si8 -172°; C6-O7-Si8-Br9 61°", "delta_e_kcal_per_mol": 1.26}

O=C(CCF)COC(F)(F)F

{"conformer": "1", "shape": "O1-C2-C3-C4 2°; C2-C3-C4-F5 180°; O1-C2-C6-O7 169°; C2-C6-O7-C8 169°; C6-O7-C8-F9 178°", "delta_e_kcal_per_mol": 0.00}
{"conformer": "2", "shape": "O1-C2-C3-C4 -127°; C2-C3-C4-F5 54°; O1-C2-C6-O7 -153°; C2-C6-O7-C8 88°; C6-O7-C8-F9 -56°", "delta_e_kcal_per_mol": 0.50}
{"conformer": "3", "shape": "O1-C2-C3-C4 -125°; C2-C3-C4-F5 53°; O1-C2-C6-O7 -146°; C2-C6-O7-C8 -164°; C6-O7-C8-F9 -57°", "delta_e_kcal_per_mol": 0.54}
{"conformer": "4", "shape": "O1-C2-C3-C4 -80°; C2-C3-C4-F5 -61°; O1-C2-C6-O7 -154°; C2-C6-O7-C8 -171°; C6-O7-C8-F9 61°", "delta_e_kcal_per_mol": 0.72}
{"conformer": "5", "shape": "O1-C2-C3-C4 81°; C2-C3-C4-F5 64°; O1-C2-C6-O7 1°; C2-C6-O7-C8 -96°; C6-O7-C8-F9 52°", "delta_e_kcal_per_mol": 1.25}

Cc1cccnc1C(C)C

{"conformer": "1", "shape": "N6-C7-C8-C9 -46°", "delta_e_kcal_per_mol": 0.00}
{"conformer": "2", "shape": "N6-C7-C8-C9 129°", "delta_e_kcal_per_mol": 2.91}